Computed electron affinities of radicals (gas phase, 298.15 K, ±0.5 kcal/mol):

| radical | anion | electron affinity (kcal/mol) |
| --- | --- | --- |
| [CH2]S(=O)(=O)c1cc(N(C)C)no1 | [CH2-]S(=O)(=O)c1cc(N(C)C)no1 | 63.1 |